# Proton affinities of C#CC1CC=CC(=O)C1, computed (gas phase, 298.15 K, ±0.02 eV)

| ion formed | atom | proton affinity (eV) |
| --- | --- | --- |
| C#CC1CC=CC(=[OH+])C1 | O | 8.854 |